## Reaction enthalpies from bond strengths (calculated, gas phase, 298.15 K, bond dissociation enthalpies in kJ/mol, ±1.9 kJ/mol)

CSC=CCS + chloromethane, CCl → CC=CSC + SCCl
Broken: C-C in CSC=CCS 400, C-Cl in chloromethane, CCl 350
Formed: C-C in CC=CSC 426, C-Cl in SCCl 318
ΔH = 750 - 744 = 6 kJ/mol